# Computed isomers (gas phase, 298.15 K)

## C6H14BNO4Si (±1 kJ/mol)

| isomer | ΔH relative to the lowest isomer listed (kJ/mol) |
| --- | --- |
| C[Si](C)(C)/C=N/OC(=O)CB(O)O | 0.0 |
| C[Si](C)(C)/C=N\OC(=O)CB(O)O | 1.6 |

## C12H21NO2 (±1 kJ/mol)

| isomer | ΔH relative to the lowest isomer listed (kJ/mol) |
| --- | --- |
| C[C@@H]1C[C@H](CC2CCCC2)[C@@H]([N+](=O)[O-])C1 | 0.0 |
| C[C@@H]1C[C@@H](CC2CCCC2)[C@H]([N+](=O)[O-])C1 | 3.3 |
| C[C@@H]1C[C@H](CC2CCCC2)[C@H]([N+](=O)[O-])C1 | 4.4 |
| C[C@@H]1C[C@@H](CC2CCCC2)[C@@H]([N+](=O)[O-])C1 | 5.1 |

## C6H8OS (±1.5 kJ/mol)

| isomer | ΔH relative to the lowest isomer listed (kJ/mol) |
| --- | --- |
| CC(=O)C1=C[C@@H](S)C1 | 0.0 |
| CSC1=C[C@@H](C=O)C1 | 27.3 |
| CS[C@@H]1C=C(C=O)C1 | 36.0 |
| S[C@@H]1C=C([C@@H]2CO2)C1 | 126.5 |
| CS[C@@H]1C=C1[C@@H]1CO1 | 230.2 |

## C8H10ClNO (±0.9 kJ/mol)

| isomer | ΔH relative to the lowest isomer listed (kJ/mol) |
| --- | --- |
| C/N=C(/CCl)Cc1ccco1 | 0.0 |
| C/N=C(\CCl)Cc1ccco1 | 4.7 |

## C5H12N2S (±1.5 kJ/mol)

| isomer | ΔH relative to the lowest isomer listed (kJ/mol) |
| --- | --- |
| CN(C)[C@@H]1NCCS1 | 0.0 |
| CSN1CC[C@@H](N)C1 | 8.0 |
| CSC/C=N/CCN | 9.3 |
| CS[C@@H]1C[N@@]1N(C)C | 175.2 |

## C8H14NP (±1.9 kJ/mol)

| isomer | ΔH relative to the lowest isomer listed (kJ/mol) |
| --- | --- |
| C=C(C)/N=C/C=C/P(C)C | 0.0 |
| CP(C)/N=C/C=C/C1CC1 | 11.6 |
| C#C/C=C/N(C)CP(C)C | 114.9 |

## C7H6BrNOS (±0.9 kJ/mol)

| isomer | ΔH relative to the lowest isomer listed (kJ/mol) |
| --- | --- |
| O=C1N[C@@H](Br)[C@@H]1c1cccs1 | 0.0 |
| O=C1N[C@@H](Br)[C@H]1c1cccs1 | 1.5 |

## C7H10N2O (±1.9 kJ/mol)

| isomer | ΔH relative to the lowest isomer listed (kJ/mol) |
| --- | --- |
| CC(C)[C@@H]1C(=O)N[C@H]1C#N | 0.0 |
| C#C[C@@H]1NC(=O)[C@H]1N(C)C | 209.7 |